**Calculated geometry (gas phase, Å, at the energy minimum)**

CCO[C@@H]1[C@H]2NCS[C@@H]2[C@@H](CCO)N1B(O)O, C9H19BN2O4S:

36
CCO[C@@H]1[C@H]2NCS[C@@H]2[C@@H](CCO)N1B(O)O C9H19BN2O4S
H -0.857 -2.427 -3.286
O -0.690 -1.693 -2.697
H 3.255 1.762 -2.320
H -1.250 0.978 0.943
H 0.756 0.379 -3.437
C 1.720 0.381 -2.922
H -2.139 0.633 3.238
H -0.195 0.788 -1.565
H -1.458 -3.832 -1.552
H 0.929 3.468 2.216
H 1.703 0.305 0.736
H 0.242 2.754 0.185
B -0.711 -2.018 -1.358
H -1.818 -2.673 1.310
N -0.307 -1.013 -0.445
C 0.811 0.828 0.379
H 2.423 2.203 -3.820
H 0.310 -1.554 1.529
H -2.628 -1.195 0.816
C 1.222 2.464 1.927
O 1.575 -0.238 -1.651
C -0.500 -1.012 1.027
C -2.213 -1.298 2.904
O -2.822 -0.024 3.076
C 2.290 1.781 -2.824
C 0.435 0.156 -0.927
H 1.632 2.439 -2.256
O -1.112 -3.245 -0.882
H 2.248 2.271 2.226
S 0.170 1.193 2.865
H -1.342 -1.402 3.559
H -2.953 -2.025 3.233
H 2.395 -0.266 -3.479
C -0.342 0.477 1.293
C -1.840 -1.595 1.457
N 1.063 2.250 0.503

Rotational constants (GHz): 0.510, 0.370, 0.227

CCO[C@@H]1C[C@@H](B(O)O)CCCN1, C8H18BNO3:

31
CCO[C@@H]1C[C@@H](B(O)O)CCCN1 C8H18BNO3
H -0.617 -0.769 -2.496
H 0.121 -3.756 0.925
H 1.483 -0.506 -1.871
H 1.254 -2.793 -1.750
H 2.117 0.507 0.287
C 0.753 -0.355 -1.067
O 0.429 2.544 3.103
N -0.521 -0.137 -1.716
C 1.197 0.815 -0.210
C -1.009 2.037 0.147
H 1.455 1.643 -0.872
H -0.274 1.945 3.354
H 0.611 -4.808 -0.408
B 0.857 2.351 1.815
H -2.717 1.642 -1.087
H -2.835 0.941 0.516
H -2.503 -0.687 -1.404
H 1.818 -3.835 0.446
C -1.689 -0.232 -0.839
H -1.436 2.789 0.816
H -1.476 -0.899 0.001
C 0.185 1.324 0.825
H -0.455 -2.757 -1.290
H 2.174 3.747 2.055
H -0.189 0.474 1.408
C 0.568 -2.717 -0.897
O 0.790 -1.501 -0.216
C 0.795 -3.850 0.076
C -2.147 1.123 -0.314
H -0.616 2.585 -0.711
O 1.880 3.135 1.376

Rotational constants (GHz): 1.137, 0.464, 0.397

CCO[C@@H]1C[C@@H](B(O)OC(=O)OC)CN1, C8H16BNO5:

31
CCO[C@@H]1C[C@@H](B(O)OC(=O)OC)CN1 C8H16BNO5
O -0.856 -0.664 -2.119
H 2.247 2.193 4.522
B 0.425 -0.304 -1.638
C 1.357 0.488 3.569
H 3.303 1.369 3.371
C -0.016 -0.361 0.905
C -0.513 1.697 -0.216
C -2.665 -2.300 -4.593
H 2.989 0.645 4.954
N -1.036 1.697 1.164
H 0.591 0.334 4.338
O -0.177 -1.798 -3.961
H 0.012 2.624 -0.451
H -1.345 1.594 -0.913
O 0.824 1.268 2.516
C 2.548 1.219 4.140
H -3.747 -2.353 -4.608
C -0.354 0.706 1.937
H -0.987 0.335 2.751
H -0.918 -0.927 0.666
H 1.659 -0.499 3.203
O -2.340 -1.549 -3.416
H 1.459 0.830 -0.088
H -0.981 2.602 1.607
C -1.042 -1.373 -3.228
H -2.291 -1.792 -5.477
O 1.549 -0.657 -2.282
H 0.749 -1.051 1.254
C 0.443 0.492 -0.294
H 1.341 -1.170 -3.078
H -2.231 -3.294 -4.536

Rotational constants (GHz): 1.514, 0.228, 0.215